# Calculated isomers (isolated molecules, 298.15 K)

## C11H16O (±0.2 kcal/mol)

| isomer | ΔH relative to the lowest isomer listed (kcal/mol) |
| --- | --- |
| CO/C=C/C=C/C=C/C1CCC1 | 0.0 |
| CO/C=C/C=C\C=C\C1CCC1 | 1.1 |
| CO/C=C/C=C\C=C/C1CCC1 | 2.5 |
| CO/C=C/C=C/C=C\C1CCC1 | 2.8 |

## C5H4F3NS2 (±0.5 kcal/mol)

| isomer | ΔH relative to the lowest isomer listed (kcal/mol) |
| --- | --- |
| FC(F)(F)c1csc(CS)n1 | 0.0 |
| CSc1csc(C(F)(F)F)n1 | 5.4 |

## C11H17F2NO (±0.7 kcal/mol)

| isomer | ΔH relative to the lowest isomer listed (kcal/mol) |
| --- | --- |
| C=C[C@@H]1CC[C@@H](C(F)F)C[C@H]1NC(C)=O | 0.0 |
| CC(=O)[C@@]12CCCC[C@@H]1CCN2C(F)F | 3.9 |
| C[C@@H]1[C@@H]2[C@H](C[C@H]1C(F)F)CN(C)[C@H]2C=O | 17.3 |
| O=C(CC1CCN(C(F)F)CC1)C1CC1 | 25.5 |
| C#C[C@@H](OCC)[C@H]1CCN[C@@H](C(F)F)C1 | 57.1 |

## C14H15NO (±0.7 kcal/mol)

| isomer | ΔH relative to the lowest isomer listed (kcal/mol) |
| --- | --- |
| CC(C)c1cccc2ccc(C(N)=O)cc12 | 0.0 |
| CCc1cccc2ccc(NC(C)=O)cc12 | 2.7 |
| Cc1ccc(C[C@@H](O)c2ccncc2)cc1 | 25.6 |
| Cc1ccc([C@H]2C=C[C@@H](C(N)=O)C=C2)cc1 | 27.1 |
| CO[C@@H](c1ccccc1)c1ccc(N)cc1 | 32.9 |
| COc1ccc(CCc2ccncc2)cc1 | 35.9 |
| O[C@@H](c1cnc2ccccc2c1)C1CCC1 | 40.3 |
| COc1ccc([C@@H]2CCC=C[C@H]2C#N)cc1 | 47.1 |
| C=C[C@@H](CC#N)OC/C=C/c1ccccc1 | 65.4 |
| C=C/C=C(/C(=O)C1CCC1)c1ccncc1 | 69.7 |
| COc1ccc(/C(=C\CC#N)C2CC2)cc1 | 71.6 |
| C#C[C@@H](C=C)N/C=C/c1ccc(OC)cc1 | 106.6 |

## C10H14O (±0.2 kcal/mol)

| isomer | ΔH relative to the lowest isomer listed (kcal/mol) |
| --- | --- |
| C=C(C)/C=C/C=C/C=C/CO | 0.0 |
| C=C(C)/C=C/C=C/C=C\CO | 1.6 |
| C=C(C)/C=C/C=C\C=C\CO | 1.8 |
| C=C(C)/C=C/C=C\C=C/CO | 3.3 |

## C10H12 (±0.2 kcal/mol)

| isomer | ΔH relative to the lowest isomer listed (kcal/mol) |
| --- | --- |
| CC[C@@H]1C=CC2=CC=C[C@H]21 | 0.0 |
| CC[C@@H]1C=CC2=CC=C[C@@H]21 | 0.2 |

## C17H24O3S (±0.3 kcal/mol)

| isomer | ΔH relative to the lowest isomer listed (kcal/mol) |
| --- | --- |
| COC(=O)[C@@H](O[C@@H]1CCCC[C@@H](C)C1)Sc1ccccc1 | 0.0 |
| COC(=O)[C@@H](O[C@H]1CCCC[C@@H](C)C1)Sc1ccccc1 | 0.1 |
| COC(=O)[C@@H](O[C@@H]1CCCC[C@H](C)C1)Sc1ccccc1 | 0.3 |
| COC(=O)[C@@H](O[C@H]1CCCC[C@H](C)C1)Sc1ccccc1 | 0.8 |

## C6H10FNO2S (±0.5 kcal/mol)

| isomer | ΔH relative to the lowest isomer listed (kcal/mol) |
| --- | --- |
| CC(=O)NCOC(=S)CCF | 0.0 |
| CS[C@]1(F)[C@@H](C(=O)O)C[C@@H]1N | 3.6 |
| C[C@@]1(C=O)OCSC[C@]1(N)F | 10.5 |